## Calculated bond strengths (isolated molecules, 298.15 K, ±0.5 kcal/mol)

### C#CC=CCl

bond,radicals formed,bond dissociation enthalpy (kcal/mol)
C-C,[C]#C + [CH]=CCl,138.5
C-Cl,[CH]=CC#C + [Cl],96.6
C-H,[C]#CC=CCl + [H],130.7
C-H,C#C[C]=CCl + [H],102.4
C-H,C#CC=[C]Cl + [H],110.1

### C#Cc1cn[nH]n1

bond,radicals formed,bond dissociation enthalpy (kcal/mol)
C-C,[C]#C + [c]1cn[nH]n1,145.2
C-H,[C]#Cc1cn[nH]n1 + [H],132.1
C-H,C#Cc1[c]n[nH]n1 + [H],120.8
N-H,C#CC1=N[N]N=C1 + [H],106.8

### NC(=O)c1cccc2cc[nH]c12

bond,radicals formed,bond dissociation enthalpy (kcal/mol)
C-N,[NH2] + O=[C]c1cccc2cc[nH]c12,99.3
C-C,N[C]=O + [c]1cccc2cc[nH]c12,106.8
N-H,[NH]C(=O)c1cccc2cc[nH]c12 + [H],110.9
C-H,NC(=O)c1[c]ccc2cc[nH]c12 + [H],111.1
C-H,NC(=O)c1c[c]cc2cc[nH]c12 + [H],113.3
C-H,NC(=O)c1cc[c]c2cc[nH]c12 + [H],113.0
C-H,NC(=O)c1cccc2[c]c[nH]c12 + [H],120.1
C-H,NC(=O)c1cccc2c[c][nH]c12 + [H],119.2
N-H,NC(=O)c1cccc2c1[N]C=C2 + [H],93.1

### CC(C)C(CCc1ccccc1)CCC1CC1

bond,radicals formed,bond dissociation enthalpy (kcal/mol)
C-C,[CH3] + C[CH]C(CCc1ccccc1)CCC1CC1,87.0
C-C,C[CH]C + [CH](CCc1ccccc1)CCC1CC1,83.6
C-C,CC(C)[CH]CCC1CC1 + [CH2]Cc1ccccc1,87.4
C-C,[CH2]C(CCC1CC1)C(C)C + [CH2]c1ccccc1,77.5
C-C,[CH2]CC(CCC1CC1)C(C)C + [c]1ccccc1,104.1
C-C,CC(C)[CH]CCc1ccccc1 + [CH2]CC1CC1,86.9
C-C,[CH2]C(CCc1ccccc1)C(C)C + [CH2]C1CC1,85.7
C-C,[CH2]CC(CCc1ccccc1)C(C)C + [CH]1CC1,98.5
C-H,[CH2]C(C)C(CCc1ccccc1)CCC1CC1 + [H],101.0
C-H,C[C](C)C(CCc1ccccc1)CCC1CC1 + [H],95.3
C-H,CC(C)[C](CCc1ccccc1)CCC1CC1 + [H],94.5
C-H,CC(C)C([CH]Cc1ccccc1)CCC1CC1 + [H],97.4
C-H,CC(C)C(C[CH]c1ccccc1)CCC1CC1 + [H],88.4
C-H,CC(C)C(CCc1[c]cccc1)CCC1CC1 + [H],112.4
C-H,CC(C)C(CCc1c[c]ccc1)CCC1CC1 + [H],112.5
C-H,CC(C)C(CCc1cc[c]cc1)CCC1CC1 + [H],112.9
C-H,CC(C)C([CH]CC1CC1)CCc1ccccc1 + [H],98.4
C-H,CC(C)C(C[CH]C1CC1)CCc1ccccc1 + [H],96.4
C-H,CC(C)C(CC[C]1CC1)CCc1ccccc1 + [H],106.0
C-H,CC(C)C(CCc1ccccc1)CCC1[CH]C1 + [H],108.8

### NC(=O)CC(=O)C1CO1

bond,radicals formed,bond dissociation enthalpy (kcal/mol)
C-N,[NH2] + O=[C]CC(=O)C1CO1,101.7
C-C,N[C]=O + [CH2]C(=O)C1CO1,81.9
C-C,[CH2]C(N)=O + O=[C]C1CO1,83.7
C-C,NC(=O)C[C]=O + [CH]1CO1,90.6
N-H,[NH]C(=O)CC(=O)C1CO1 + [H],114.9
C-H,NC(=O)[CH]C(=O)C1CO1 + [H],91.4
C-H,NC(=O)CC(=O)[C]1CO1 + [H],97.6
C-H,NC(=O)CC(=O)C1[CH]O1 + [H],104.3

### C=Cc1ccc(S)c(C#N)c1

bond,radicals formed,bond dissociation enthalpy (kcal/mol)
C-C,[CH]=C + N#Cc1c[c]ccc1S,117.3
C-S,C=Cc1cc[c]c(C#N)c1 + [SH],90.6
C-C,C=Cc1c[c]c(S)cc1 + [C]#N,134.4
C-H,[CH]=Cc1ccc(S)c(C#N)c1 + [H],111.0
C-H,C=[C]c1ccc(S)c(C#N)c1 + [H],103.2
C-H,C=Cc1[c]cc(S)c(C#N)c1 + [H],112.5
C-H,C=Cc1c[c]c(S)c(C#N)c1 + [H],113.8
S-H,C=Cc1ccc([S])c(C#N)c1 + [H],82.4
C-H,C=Cc1[c]c(C#N)c(S)cc1 + [H],113.9